## Isomers, calculated (gas phase, 298.15 K)

### C5H9F3O2S (±0.02 eV)

isomer,relative enthalpy (eV)
C[C@H](CS(C)(=O)=O)C(F)(F)F,0.000
C[C@H](CC(F)(F)F)S(C)(=O)=O,0.002
CSC[C@H](O)[C@@H](O)C(F)(F)F,0.096
CO[C@](O)(CC(F)(F)F)SC,0.315

### C11H20O (±0.02 eV)

isomer,relative enthalpy (eV)
OCC[C@]12CCCC[C@H]1CCC2,0.000
C1CCC[C@H]2OCCC[C@@H]2CC1,0.343
CO[C@H]1CCC[C@H]2CCC[C@H]2C1,0.431
C1CC[C@H]2CCCOC[C@H]2CC1,0.509
CC(C)(C)[C@H]1CC[C@H]2CC[C@H]2O1,0.771

### C12H12N2 (±0.03 eV)

isomer,relative enthalpy (eV)
c1ncc2c3c(ccc2n1)CCCC3,0.000
c1cnc2cc3c(cc2n1)CCCC3,0.151
N#C[C@H]1CCc2cc3c(cc21)NCC3,0.477
c1ccc(CNc2ccncc2)cc1,0.624
c1ccc(NCc2cccnc2)cc1,0.746
c1ccc(CNc2cccnc2)cc1,0.749
CC(C)(C)c1cccc(C#N)c1C#N,0.793

### C10H13NO2 (±0.01 eV)

isomer,relative enthalpy (eV)
CC/C(=N\O)c1ccc(OC)cc1,0.000
CC/C(=N/O)c1ccc(OC)cc1,0.079

### C15H17F2N3S2 (±0.014 eV)

isomer,relative enthalpy (eV)
CC(C)(S[C@H]1CCc2cnccc2[C@@H]1C(F)F)c1nncs1,0.000
CC(C)(S[C@H]1CCc2cnccc2[C@H]1C(F)F)c1nncs1,0.065

### C12H9N3O2S2 (±0.04 eV)

isomer,relative enthalpy (eV)
O=S(=O)(Nc1ccccn1)c1cccc2scnc12,0.000
O=S(=O)(Nc1nc2ccccc2s1)c1cccnc1,0.181
O=S(=O)(Nc1ccccc1)c1nc2ccncc2s1,0.440

### C3H7FO2S (±0.007 eV)

isomer,relative enthalpy (eV)
C[S@](=O)C[C@H](O)F,0.000
C[S@](=O)C[C@@H](O)F,0.003

### C7H9Cl (±0.016 eV)

isomer,relative enthalpy (eV)
C=CC/C=C/C=C\Cl,0.000
Cl/C=C\C=C\C1CC1,0.247